# Calculated conformers of ClC[C@H]1CCC=C[C@H]1C1CCC1 (gas phase, atoms numbered as in the SMILES, hydrogens last, ±0.4 kJ/mol)

| conformer | shape | ΔE (kJ/mol) |
| --- | --- | --- |
| 1 | Cl1-C2-C3-C4 58°; C7-C8-C9-C10 -175° | 0.00 |
| 2 | Cl1-C2-C3-C4 68°; C7-C8-C9-C10 -158° | 2.05 |
| 3 | Cl1-C2-C3-C4 172°; C7-C8-C9-C10 -157° | 2.09 |
| 4 | Cl1-C2-C3-C4 178°; C7-C8-C9-C10 54° | 3.13 |
| 5 | Cl1-C2-C3-C4 69°; C7-C8-C9-C10 55° | 5.46 |